## Computed reaction enthalpies from bond strengths (gas phase, 298.15 K, bond dissociation enthalpies in kJ/mol, ±2 kJ/mol)

CC(N)(C#N)OC(F)(F)F + bromine (BrBr) → N#CC(N)(CBr)OC(F)(F)F + hydrogen bromide (Br)
Broken: C-H in CC(N)(C#N)OC(F)(F)F 439, Br-Br in bromine (BrBr) 192
Formed: C-Br in N#CC(N)(CBr)OC(F)(F)F 295, H-Br in hydrogen bromide (Br) 365
ΔH = 631 - 660 = -29 kJ/mol

CS(=O)CC(Br)C(=O)O + methane (C) → CC(Br)C(=O)O + dimethyl sulfoxide (CS(C)=O)
Broken: C-C in CS(=O)CC(Br)C(=O)O 346, C-H in methane (C) 438
Formed: C-C in CC(Br)C(=O)O 353, C-H in dimethyl sulfoxide (CS(C)=O) 425
ΔH = 784 - 778 = 6 kJ/mol

Clc1cncc(-c2ccccc2)c1 + chlorine (ClCl) → Clc1cc(-c2ccccc2)cnc1Cl + hydrogen chloride (Cl)
Broken: C-H in Clc1cncc(-c2ccccc2)c1 455, Cl-Cl in chlorine (ClCl) 242
Formed: C-Cl in Clc1cc(-c2ccccc2)cnc1Cl 387, H-Cl in hydrogen chloride (Cl) 431
ΔH = 697 - 818 = -121 kJ/mol

FC(F)(F)C1CCCCC1c1ccccc1 + hydrogen peroxide (OO) → OC(F)(F)F + OC1CCCCC1c1ccccc1
Broken: C-C in FC(F)(F)C1CCCCC1c1ccccc1 414, O-O in hydrogen peroxide (OO) 210
Formed: C-O in OC(F)(F)F 480, C-O in OC1CCCCC1c1ccccc1 406
ΔH = 624 - 886 = -262 kJ/mol